Computed proton affinities (gas phase, 298.15 K, machine-learned potential, ±1.9 kJ/mol):

**CC#CCCC(=O)O**

{"ion_formed": "CC#CCCC(O)=[OH+]", "atom": "O", "proton_affinity_kj_per_mol": 843.9}
{"ion_formed": "CC#CCCC(=O)[OH2+]", "atom": "O", "proton_affinity_kj_per_mol": 766.2}

**CC(=O)c1c[nH]cn1**

{"ion_formed": "CC(=O)c1c[nH]c[nH+]1", "atom": "N", "proton_affinity_kj_per_mol": 932.3}

**O=CCSC[N+](=O)[O-]**

{"ion_formed": "O=CC[SH+]C[N+](=O)[O-]", "atom": "S", "proton_affinity_kj_per_mol": 759.7}

**C=CCP(C)(C)=O**

{"ion_formed": "C=CCP(C)(C)=[OH+]", "atom": "O", "proton_affinity_kj_per_mol": 930.3}

**NC(=O)CN=CCBr**

{"ion_formed": "NC(=O)C[NH+]=CCBr", "atom": "N", "proton_affinity_kj_per_mol": 914.7}
{"ion_formed": "NC(=[OH+])CN=CCBr", "atom": "O", "proton_affinity_kj_per_mol": 891.3}